Computed enthalpies of isomers of C7H9ClO (isolated molecules, 298.15 K, from a machine-learned potential, ±0.19 kcal/mol)

isomer                     relative enthalpy (kcal/mol)
OC[C@H]1C=C[C@@H](Cl)C=C1  0.0
OC[C@H]1C=C[C@H](Cl)C=C1   0.2